**Interaction energies (calculated, isolated molecules, molecules kept rigid in the shapes that they have in contact, zero with the same shapes far apart, from a machine-learned potential, ±0.4 kJ/mol)**

**C[S@@](=O)CCl and ClC(Cl)Cl (chloroform), S···Cl**

distance (Å)  interaction energy (kJ/mol)
3.89          -15.4
4.09          -29.4
4.29          -32.6
4.49          -30.8
4.69          -27.0
4.99          -20.9
5.29          -15.6
5.79          -9.4
6.29          -5.8
7.29          -2.4
8.29          -1.1
10.29         -0.3

**O=C(O)/C=C/P and CC=O (acetaldehyde), H···O**

distance (Å)  interaction energy (kJ/mol)
1.35          -9.9
1.55          -39.9
1.75          -46.1
1.95          -42.8
2.15          -36.5
2.45          -27.0
2.75          -19.5
3.25          -11.5
3.75          -7.1
4.75          -3.2
5.75          -1.6
7.75          -0.6